Reaction energies (calculated, gas phase, 298.15 K, ±0.8 kcal/mol):

reaction: reaction enthalpy (kcal/mol), ΔG (kcal/mol)
C=CC=C(Cl)C(=O)c1ccc(C)cc1 + hydrogen ([H][H]) -> C=CC=C(Cl)C(O)c1ccc(C)cc1: -14.1, -5.5
C=CC=C(Cl)C(=O)c1ccc(C)cc1 + hydrogen bromide (Br) -> C=CCC(Cl)(Br)C(=O)c1ccc(C)cc1: -7.0, 4.2
C=CC=C(Cl)C(=O)c1ccc(C)cc1 + 1,3-butadiene (C=CC=C) -> Cc1ccc(C(=O)C(Cl)=CC2CC=CCC2)cc1: -36.1, -21.2
C=CC=C(Cl)C(=O)c1ccc(C)cc1 + methanol (CO) -> C=CC=C(Cl)C(O)(OC)c1ccc(C)cc1: -7.8, 5.4
C=CC=C(Cl)C(=O)c1ccc(C)cc1 + hydroxylamine (NO) -> C=CC=C(Cl)C(=NO)c1ccc(C)cc1 + water (O): -9.6, -8.0
C=CC=C(Cl)C(=O)c1ccc(C)cc1 + hydrogen ([H][H]) -> CCC=C(Cl)C(=O)c1ccc(C)cc1: -26.1, -17.8
C=CC=C(Cl)C(=O)c1ccc(C)cc1 + 1,3-butadiene (C=CC=C) -> C=CC1CC=CCC1(Cl)C(=O)c1ccc(C)cc1: -35.2, -19.6
C=CC=C(Cl)C(=O)c1ccc(C)cc1 + hydrogen chloride (Cl) -> C=CCC(Cl)(Cl)C(=O)c1ccc(C)cc1: -5.4, 5.7